**Calculated conformers (isolated molecules, atoms numbered as in the SMILES, hydrogens last, ±0.004 eV)**

**COC(=O)[C@@H]1CC[C@@H]1C(=O)OC**

conformer: shape, ΔE (eV)
1: C1-O2-C3-O4 3°; O2-C3-C5-C6 -152°; C7-C8-C9-O10 4°; C8-C9-O11-C12 174°, 0.000
2: C1-O2-C3-O4 -1°; O2-C3-C5-C6 -38°; C7-C8-C9-O10 -51°; C8-C9-O11-C12 179°, 0.013
3: C1-O2-C3-O4 4°; O2-C3-C5-C6 -157°; C7-C8-C9-O10 176°; C8-C9-O11-C12 -173°, 0.040
4: C1-O2-C3-O4 -4°; O2-C3-C5-C6 60°; C7-C8-C9-O10 -148°; C8-C9-O11-C12 179°, 0.057
5: C1-O2-C3-O4 -6°; O2-C3-C5-C6 35°; C7-C8-C9-O10 -180°; C8-C9-O11-C12 -176°, 0.097

**COC(=O)[C@H]1CC[C@H]1C(C)=O**

1: C1-O2-C3-O4 -5°; O2-C3-C5-C6 -174°; C7-C8-C9-C10 -164°, 0.000
2: C1-O2-C3-O4 -5°; O2-C3-C5-C6 136°; C7-C8-C9-C10 -48°, 0.001
3: C1-O2-C3-O4 0°; O2-C3-C5-C6 40°; C7-C8-C9-C10 -147°, 0.002
4: C1-O2-C3-O4 4°; O2-C3-C5-C6 -11°; C7-C8-C9-C10 -174°, 0.025
5: C1-O2-C3-O4 6°; O2-C3-C5-C6 -53°; C7-C8-C9-C10 -47°, 0.051

**COC(=O)[C@H]1CC[C@@H]1C(C)=O**

1: C1-O2-C3-O4 0°; O2-C3-C5-C6 68°; C7-C8-C9-C10 169°, 0.000
2: C1-O2-C3-O4 0°; O2-C3-C5-C6 90°; C7-C8-C9-C10 76°, 0.000
3: C1-O2-C3-O4 1°; O2-C3-C5-C6 114°; C7-C8-C9-C10 -172°, 0.006
4: C1-O2-C3-O4 0°; O2-C3-C5-C6 -180°; C7-C8-C9-C10 166°, 0.020

**COC(=O)[C@H]1CC[C@H]1C1CCC1**

1: C1-O2-C3-O4 -1°; O2-C3-C5-C6 167°; C7-C8-C9-C10 -76°, 0.000
2: C1-O2-C3-O4 0°; O2-C3-C5-C6 170°; C7-C8-C9-C10 -62°, 0.037
3: C1-O2-C3-O4 -1°; O2-C3-C5-C6 177°; C7-C8-C9-C10 -70°, 0.047
4: C1-O2-C3-O4 1°; O2-C3-C5-C6 -22°; C7-C8-C9-C10 -180°, 0.065
5: C1-O2-C3-O4 0°; O2-C3-C5-C6 14°; C7-C8-C9-C10 -66°, 0.083